Calculated bonds broken and formed (isolated molecules, 298.15 K, bond dissociation enthalpies in kJ/mol, ±3 kJ/mol)

Clc1ccc2csnc2c1NCc1ncnc2ccccc12 + chloromethane (CCl) -> methane (C) + Clc1cc(Cl)c2csnc2c1NCc1ncnc2ccccc12; broken H-C in Clc1ccc2csnc2c1NCc1ncnc2ccccc12 479.4, C-Cl in chloromethane (CCl) 349.7; formed H-C in methane (C) 438.0, C-Cl in Clc1cc(Cl)c2csnc2c1NCc1ncnc2ccccc12 411.1; ΔH 829.1 - 849.1 = -20.0 kJ/mol

Clc1cccc2nnsc12 + methane (C) -> Cc1cccc2nnsc12 + hydrogen chloride (Cl); broken C-Cl in Clc1cccc2nnsc12 404.5, C-H in methane (C) 438.0; formed C-C in Cc1cccc2nnsc12 441.7, Cl-H in hydrogen chloride (Cl) 431.1; ΔH 842.5 - 872.8 = -30.3 kJ/mol